## Computed geometry (isolated molecules, Å, at the energy minimum)

24
C7H14O3
O 0.5260 -2.4684 -0.9834
H 1.2189 1.5680 -0.6649
C -0.5708 0.3901 -0.2951
C 0.8219 -0.2103 1.8447
H 0.0962 0.2639 2.5004
C 1.1003 -1.5191 -0.2225
C -1.6722 -0.2562 -1.1377
C -1.2140 1.4343 0.6167
O 1.8350 0.7424 1.6061
H -1.2767 -1.0207 -1.8034
O 2.2994 -1.3607 -0.2095
H -0.6735 -1.3925 0.9071
H -2.1634 0.5046 -1.7452
H -0.1044 1.8515 -1.8025
H -1.9021 0.9709 1.3265
H -2.4278 -0.7186 -0.5005
H 1.2261 -1.0779 2.3760
C 0.4209 1.0887 -1.2266
H 1.2462 -2.9068 -1.4560
C 0.1151 -0.7083 0.5809
H -0.4641 1.9969 1.1702
H 2.4829 0.3011 1.0463
H 0.8662 0.3906 -1.9372
H -1.7862 2.1365 0.0096
SMILES: CC(C)(C)[C@H](CO)C(=O)O